A distorted molecule: calculated forces (kJ/mol/Å, ±0.9) and positions (Å); atoms in the order of the SMILES, hydrogens last

# O=[N+]([O-])OCc1ccc(C(F)(F)F)cc1

Energy above the relaxed shape: 136.2 kJ/mol

O1: force (0.1, 0.2, 1.8); at (-2.370, -2.078, 1.004)
N2: force (1.7, 2.8, 3.0); at (-2.566, -2.333, -0.158)
O3: force (-1.0, -3.7, -2.4); at (-2.683, -3.391, -0.700)
O4: force (0.1, 5.3, -0.3); at (-2.697, -1.248, -1.047)
C5: force (19.3, -8.4, -41.5); at (-2.417, 0.026, -0.431)
C6: force (-177.2, 26.6, 433.0); at (-0.950, 0.238, -0.198)
C7: force (-41.2, 4.0, 92.7); at (-0.459, 0.453, 1.085)
C8: force (1.0, 0.9, -1.0); at (0.897, 0.674, 1.291)
C9: force (88.9, 15.9, 41.7); at (1.765, 0.670, 0.205)
C10: force (0.4, 1.8, 14.1); at (3.234, 0.869, 0.438)
F11: force (-0.3, -0.3, -2.1); at (3.841, -0.281, 0.764)
F12: force (-1.8, -1.4, -2.0); at (3.853, 1.343, -0.648)
F13: force (4.3, 2.6, 2.4); at (3.466, 1.727, 1.436)
C14: force (443.7, 84.1, 195.2); at (1.287, 0.445, -1.082)
C15: force (-430.7, -178.6, -1046.7); at (0.006, 0.268, -1.079)
H16: force (2.1, 1.2, -1.5); at (-2.800, 0.716, -1.180)
H17: force (8.8, 0.8, 3.5); at (-2.991, 0.129, 0.484)
H18: force (5.2, 1.9, 10.9); at (-1.136, 0.439, 1.928)
H19: force (0.1, -0.2, -0.8); at (1.277, 0.848, 2.287)
H20: force (-37.3, -6.5, -10.4); at (1.968, 0.449, -1.920)
H21: force (114.0, 51.1, 310.5); at (-0.449, 0.066, -2.279)